Computed conformers (gas phase, atoms numbered as in the SMILES, hydrogens last, machine-learned potential, ±0.4 kJ/mol)

C[C@H](c1ccncc1)[C@@H](c1ncsc1O)S(C)(=O)=O

{"conformer": "1", "shape": "C1-C2-C3-C4 -34°; C1-C2-C9-C10 71°; C2-C9-C10-N11 -102°; S13-C14-O15-H30 -158°; C2-C9-S16-C17 164°; hydrogen bond O15-H···O18 1.73 Å", "relative_energy_kj_per_mol": 0.00}
{"conformer": "2", "shape": "C1-C2-C3-C4 -77°; C1-C2-C9-C10 171°; C2-C9-C10-N11 27°; S13-C14-O15-H30 135°; C2-C9-S16-C17 -73°; hydrogen bond O15-H···O19 1.84 Å", "relative_energy_kj_per_mol": 4.57}
{"conformer": "3", "shape": "C1-C2-C3-C4 -35°; C1-C2-C9-C10 -83°; C2-C9-C10-N11 24°; S13-C14-O15-H30 142°; C2-C9-S16-C17 -84°; hydrogen bond O15-H···O19 1.79 Å", "relative_energy_kj_per_mol": 10.12}
{"conformer": "4", "shape": "C1-C2-C3-C4 -22°; C1-C2-C9-C10 -79°; C2-C9-C10-N11 -103°; S13-C14-O15-H30 -152°; C2-C9-S16-C17 165°; hydrogen bond O15-H···O18 1.70 Å", "relative_energy_kj_per_mol": 11.23}
{"conformer": "5", "shape": "C1-C2-C3-C4 173°; C1-C2-C9-C10 -78°; C2-C9-C10-N11 19°; S13-C14-O15-H30 141°; C2-C9-S16-C17 54°; hydrogen bond O15-H···O18 1.76 Å", "relative_energy_kj_per_mol": 15.51}

C[C@H](c1ccncc1)[C@H]1CC[C@H]2CCN[C@H]2C1

{"conformer": "1", "shape": "C1-C2-C3-C4 114°; C1-C2-C9-C10 175°", "relative_energy_kj_per_mol": 0.00}
{"conformer": "2", "shape": "C1-C2-C3-C4 121°; C1-C2-C9-C10 179°", "relative_energy_kj_per_mol": 0.21}
{"conformer": "3", "shape": "C1-C2-C3-C4 147°; C1-C2-C9-C10 61°", "relative_energy_kj_per_mol": 1.51}
{"conformer": "4", "shape": "C1-C2-C3-C4 -26°; C1-C2-C9-C10 -72°", "relative_energy_kj_per_mol": 2.88}
{"conformer": "5", "shape": "C1-C2-C3-C4 -37°; C1-C2-C9-C10 71°", "relative_energy_kj_per_mol": 3.49}

C[C@H](c1ccncc1)[C@H]1CC[C@H]2CCN[C@@H]2C1

{"conformer": "1", "shape": "C1-C2-C3-C4 136°; C1-C2-C9-C10 67°; C2 on C9 axial; C13 on C12 equatorial; N15 on C16 equatorial", "relative_energy_kj_per_mol": 0.00}
{"conformer": "2", "shape": "C1-C2-C3-C4 -62°; C1-C2-C9-C10 -179°", "relative_energy_kj_per_mol": 1.71}
{"conformer": "3", "shape": "C1-C2-C3-C4 -32°; C1-C2-C9-C10 -71°; C2 on C9 axial; C13 on C12 equatorial; N15 on C16 equatorial", "relative_energy_kj_per_mol": 3.14}
{"conformer": "4", "shape": "C1-C2-C3-C4 -44°; C1-C2-C9-C10 72°", "relative_energy_kj_per_mol": 6.94}
{"conformer": "5", "shape": "C1-C2-C3-C4 133°; C1-C2-C9-C10 69°", "relative_energy_kj_per_mol": 6.95}

C[C@H](c1ccncc1)[C@@H]1CC[C@H]2CCN[C@@H]2C1

{"conformer": "1", "shape": "C1-C2-C3-C4 119°; C1-C2-C9-C10 -55°; C2 on C9 equatorial; C13 on C12 equatorial; N15 on C16 equatorial", "relative_energy_kj_per_mol": 0.00}
{"conformer": "2", "shape": "C1-C2-C3-C4 137°; C1-C2-C9-C10 -170°; C2 on C9 equatorial; C13 on C12 equatorial; N15 on C16 equatorial", "relative_energy_kj_per_mol": 2.59}
{"conformer": "3", "shape": "C1-C2-C3-C4 156°; C1-C2-C9-C10 62°; C2 on C9 equatorial; C13 on C12 equatorial; N15 on C16 equatorial", "relative_energy_kj_per_mol": 3.21}

C[C@H](c1ccncc1)C1CCCC1

{"conformer": "1", "shape": "C1-C2-C3-C4 119°; C1-C2-C9-C10 -177°", "relative_energy_kj_per_mol": 0.00}
{"conformer": "2", "shape": "C1-C2-C3-C4 -42°; C1-C2-C9-C10 -176°", "relative_energy_kj_per_mol": 4.86}
{"conformer": "3", "shape": "C1-C2-C3-C4 -35°; C1-C2-C9-C10 64°", "relative_energy_kj_per_mol": 5.29}
{"conformer": "4", "shape": "C1-C2-C3-C4 -39°; C1-C2-C9-C10 69°", "relative_energy_kj_per_mol": 5.90}
{"conformer": "5", "shape": "C1-C2-C3-C4 138°; C1-C2-C9-C10 -63°", "relative_energy_kj_per_mol": 7.69}

C[C@H](c1ccncc1)[C@H]1CCCC[C@H]2C[C@H]21

{"conformer": "1", "shape": "C1-C2-C3-C4 160°; C1-C2-C9-C10 -69°", "relative_energy_kj_per_mol": 0.00}
{"conformer": "2", "shape": "C1-C2-C3-C4 142°; C1-C2-C9-C10 68°", "relative_energy_kj_per_mol": 1.65}
{"conformer": "3", "shape": "C1-C2-C3-C4 -44°; C1-C2-C9-C10 64°", "relative_energy_kj_per_mol": 1.70}
{"conformer": "4", "shape": "C1-C2-C3-C4 -67°; C1-C2-C9-C10 163°", "relative_energy_kj_per_mol": 5.86}
{"conformer": "5", "shape": "C1-C2-C3-C4 -66°; C1-C2-C9-C10 -177°", "relative_energy_kj_per_mol": 6.61}